**Computed geometry (gas phase, Å, at the energy minimum)**

16
C5H7ClO2S
H 2.367 -0.863 0.262
H -1.191 2.261 -0.695
C -1.496 1.922 0.291
C -0.222 -0.671 -1.057
C 0.822 -1.752 -1.118
H -1.030 -0.404 -1.721
S -0.117 1.188 1.107
O 0.991 2.093 1.041
O -0.551 0.680 2.373
H -1.781 2.769 0.911
C 0.263 -0.181 0.092
H 1.175 -1.923 1.073
C 1.343 -1.229 0.255
H 1.533 -1.674 -1.935
H -2.308 1.202 0.242
Cl 0.201 -3.418 -1.120

Structure: CS(=O)(=O)C1=C[C@H](Cl)C1

28
C11H14O3
H 3.508 0.089 2.662
C -1.548 1.587 -1.646
H 0.527 1.533 -1.113
C -3.528 0.892 -0.199
C -0.414 1.060 -0.820
H -0.599 1.246 0.240
C 2.472 -1.228 1.275
H -0.419 3.177 -2.449
H -4.524 0.448 -0.278
H -3.646 1.920 0.141
C -2.865 0.866 -1.572
C 1.484 -0.446 0.569
C 0.636 -0.988 -0.319
H 0.657 -2.042 -0.551
O -2.772 0.239 0.808
H -2.194 3.104 -2.960
H 4.876 -2.208 3.285
C 4.087 -2.089 2.564
C 3.375 -0.891 2.239
C 3.566 -3.059 1.778
H 3.772 -4.106 1.661
H -2.517 -0.625 0.477
H 1.463 0.606 0.807
H -3.554 1.314 -2.290
C -1.378 2.679 -2.393
O 2.580 -2.555 0.983
O -0.322 -0.348 -1.027
H -2.723 -0.176 -1.871

Structure: C=C(CCO)CO/C=C/c1ccco1

31
C13H16O2
H -2.618 2.078 -1.173
H 0.177 -1.905 1.696
C -2.163 3.938 -1.470
C -0.648 3.757 -1.434
H -0.175 4.172 1.214
C -0.243 2.751 -0.393
O -2.840 2.747 -1.827
H 0.646 0.121 2.319
H 0.422 -1.128 -1.251
C 0.201 0.435 0.237
O 1.885 -3.872 1.980
C 1.431 -4.254 0.926
H -0.187 4.723 -1.221
C 0.293 -2.030 0.628
H 0.947 -6.105 -0.056
C 0.322 -0.967 -0.182
C 1.822 -5.574 0.316
H -2.511 4.305 -0.500
C 0.240 2.181 1.905
H 0.389 2.488 2.931
H -0.221 1.101 -1.759
H 2.350 -6.179 1.048
H -0.313 3.434 -2.420
C -0.098 1.404 -0.725
C 0.379 0.844 1.562
H 0.665 -3.472 -0.919
H -0.536 -3.967 0.250
C -0.074 3.130 0.938
H 2.477 -5.389 -0.537
H -2.434 4.672 -2.226
C 0.418 -3.435 0.144

Structure: CC(=O)C/C=C/c1cccc(CCO)c1

25
C7H15NO2
O 0.017 -1.085 2.219
C -0.371 -1.075 1.072
H 0.474 -1.135 -2.701
H -0.113 1.702 1.322
C 1.327 -0.701 -2.183
H -0.353 1.158 -0.816
H 2.160 -1.417 -2.209
H 2.964 -0.339 -0.151
C -2.067 0.800 1.275
H -0.068 -2.172 -0.736
H -1.838 -0.542 -0.397
H -3.071 1.084 0.959
N 0.949 -0.354 -0.820
C 0.518 -1.536 -0.071
H 1.631 0.201 -2.711
H -2.059 0.744 2.364
O -0.913 1.915 -0.577
H 1.365 -2.110 0.323
H 2.291 1.237 -0.632
C -1.746 -0.571 0.688
H -2.462 -1.309 1.059
H 1.806 0.494 0.897
H -1.432 2.849 1.139
C -1.076 1.868 0.828
C 2.067 0.294 -0.139

Structure: CN(C)CC(=O)CCCO

38
C16H14F2N6
N 2.870 0.336 -0.522
H 1.645 2.205 0.971
C -1.709 -2.633 -0.978
N -2.387 0.280 1.769
C 0.720 0.139 -1.289
C 2.669 1.482 -1.411
H -2.607 -2.241 -1.438
C 1.136 1.563 -1.591
H -3.545 2.177 0.867
F -2.073 3.529 0.753
H -2.587 -4.504 -0.434
H 1.407 0.201 2.114
H 0.332 3.354 1.159
H -0.073 -1.586 3.043
C -1.648 1.249 1.237
H 3.785 -0.073 -0.434
C -0.454 -0.522 -1.448
C 0.598 -2.402 -0.304
C -0.541 -1.848 -0.929
N 1.792 -1.743 -0.164
H -1.318 -0.064 -1.914
C 0.485 -3.709 0.225
C -0.244 1.306 1.304
F -2.479 2.071 -0.816
H -0.394 2.797 -1.044
H 0.894 1.842 -2.615
C 0.333 0.264 2.001
H 3.052 2.400 -0.970
H 1.356 -4.142 0.703
H 3.152 1.323 -2.378
N -0.613 -4.433 0.179
N -1.812 -0.736 2.406
C -1.700 -3.887 -0.420
N 0.550 2.600 -0.745
C -2.513 2.261 0.540
C -0.488 -0.737 2.518
C 1.804 -0.529 -0.641
C 0.609 2.408 0.698

Structure: FC(F)c1nnccc1CN[C@H]1CNc2nc3cnccc3cc21

19
C5H7BN4O2
H 0.197 -1.026 -3.078
O 0.875 1.459 -0.343
H 1.886 3.149 -0.851
H 0.545 3.410 0.287
H -0.779 -3.154 -1.775
C -0.135 -1.251 -1.096
B 0.169 0.743 0.583
N -0.763 -2.448 -1.062
N -1.379 -2.700 0.117
C -1.582 -1.467 2.167
C 1.365 2.750 0.014
C -1.107 -1.616 0.829
N -1.900 -1.218 3.252
C -0.330 -0.648 0.139
O -0.050 1.295 1.807
H 2.052 2.679 0.854
N 0.605 -0.833 -2.178
H -0.552 0.746 2.414
H 0.884 0.133 -2.078

Structure: COB(O)c1c(C#N)n[nH]c1N